**Calculated bonds broken and formed (gas phase, 298.15 K, bond dissociation enthalpies in kJ/mol, ±2 kJ/mol)**

CN(C)CSCS(C)(=O)=O + water, O -> CS(=O)(=O)CSCO + dimethylamine, CNC; broken C-N in CN(C)CSCS(C)(=O)=O 320.6, O-H in water, O 496.4; formed C-O in CS(=O)(=O)CSCO 387.0, N-H in dimethylamine, CNC 392.6; ΔH 817.0 - 779.6 = 37.4 kJ/mol